Computed bond lengths and angles (gas phase, atoms numbered as in the SMILES, hydrogens last)

**C#C/C=C\C(=O)CC**

bond	length (Å)
C1#C2	1.208
C2-C3	1.423
C3=C4	1.346
C4-C5	1.485
C5=O6	1.217
C5-C7	1.508
C7-C8	1.517
C1-H9	1.062
C3-H10	1.083
C4-H11	1.082
C7-H12	1.092
C7-H13	1.092
C8-H14	1.088
C8-H15	1.088
C8-H16	1.088

angle	value (degrees)
C1-C2-C3	175.4
C2-C3-C4	128.1
C3-C4-C5	129.4
C4-C5-O6	117.6
C4-C5-C7	120.8
O6-C5-C7	121.6
C5-C7-C8	112.5

**O=C(CBr)CBr**

bond	length (Å)
O1=C2	1.208
C2-C3	1.511
C3-Br4	1.943
C2-C5	1.511
C5-Br6	1.943
C3-H7	1.085
C3-H8	1.083
C5-H9	1.083
C5-H10	1.085

angle	value (degrees)
O1-C2-C3	120.9
O1-C2-C5	120.9
C3-C2-C5	118.2
C2-C3-Br4	108.9
C2-C5-Br6	108.8

**NC(=O)CC[C@H]1CO1**

bond	length (Å)
N1-C2	1.359
C2=O3	1.217
C2-C4	1.517
C4-C5	1.522
C5-C6	1.500
C6-C7	1.459
C7-O8	1.431
O8-C6	1.436
N1-H9	1.001
N1-H10	1.003
C4-H11	1.092
C4-H12	1.091
C5-H13	1.090
C5-H14	1.090
C6-H15	1.084
C7-H16	1.083
C7-H17	1.082

angle	value (degrees)
N1-C2-O3	122.2
N1-C2-C4	115.0
O3-C2-C4	122.8
C2-C4-C5	112.1
C4-C5-C6	111.2
C5-C6-C7	121.8
C5-C6-O8	114.9
C7-C6-O8	59.2
C6-C7-O8	59.6
C7-O8-C6	61.2

**C1C[C@H]2O[C@H]2N1**

bond	length (Å)
C1-C2	1.535
C2-C3	1.507
C3-O4	1.442
O4-C5	1.451
C5-N6	1.416
N6-C1	1.474
C5-C3	1.450
C1-H7	1.087
C1-H8	1.090
C2-H9	1.088
C2-H10	1.091
C3-H11	1.081
C5-H12	1.079
N6-H13	1.010

angle	value (degrees)
C2-C1-N6	104.0
C1-C2-C3	102.8
C2-C3-O4	113.4
C2-C3-C5	107.1
O4-C3-C5	60.2
C3-O4-C5	60.2
O4-C5-N6	116.6
O4-C5-C3	59.6
N6-C5-C3	109.7
C5-N6-C1	106.4

**CC(=O)NCc1ccccn1**

bond	length (Å)
C1-C2	1.508
C2=O3	1.222
C2-N4	1.352
N4-C5	1.437
C5-C6	1.507
C6:C7	1.396
C7:C8	1.383
C8:C9	1.392
C9:C10	1.384
C10:N11	1.339
N11:C6	1.332
C1-H12	1.087
C1-H13	1.088
C1-H14	1.087
N4-H15	1.006
C5-H16	1.093
C5-H17	1.093
C7-H18	1.081
C8-H19	1.081
C9-H20	1.080
C10-H21	1.082

angle	value (degrees)
C1-C2-O3	122.2
C1-C2-N4	115.8
O3-C2-N4	121.9
C2-N4-C5	120.8
N4-C5-C6	110.6
C5-C6-C7	119.7
C5-C6-N11	117.7
C7-C6-N11	122.5
C6-C7-C8	118.9
C7-C8-C9	118.8
C8-C9-C10	118.2
C9-C10-N11	123.5
C10-N11-C6	118.0

**CCc1cc(S(C)(=O)=O)cc(NC(C)=O)n1**

bond	length (Å)
C1-C2	1.527
C2-C3	1.500
C3:C4	1.393
C4:C5	1.386
C5-S6	1.774
S6-C7	1.766
S6=O8	1.431
S6=O9	1.433
C5:C10	1.385
C10:C11	1.396
C11-N12	1.394
N12-C13	1.375
C13-C14	1.508
C13=O15	1.213
C11:N16	1.333
N16:C3	1.337
C1-H17	1.089
C1-H18	1.089
C1-H19	1.088
C2-H20	1.090
C2-H21	1.090
C4-H22	1.080
C7-H23	1.086
C7-H24	1.086
C7-H25	1.088
C10-H26	1.077
N12-H27	1.006
C14-H28	1.090
C14-H29	1.088
C14-H30	1.084

angle	value (degrees)
C1-C2-C3	111.3
C2-C3-C4	121.7
C2-C3-N16	116.3
C4-C3-N16	122.0
C3-C4-C5	117.6
C4-C5-S6	119.4
C4-C5-C10	121.6
S6-C5-C10	119.0
C5-S6-C7	102.7
C5-S6-O8	108.1
C5-S6-O9	107.6
C7-S6-O8	107.9
C7-S6-O9	108.2
O8-S6-O9	120.8